# Geometry (calculated, gas phase, Å, at the energy minimum)

52
C16H29NO4S2
H 1.32 -0.67 -2.35
O -3.28 -0.11 0.67
H -2.04 1.65 -1.45
H 3.38 -0.72 -1.79
H 2.73 -1.22 2.44
O -1.32 3.00 1.71
C -0.63 -1.02 -0.52
C 0.99 0.31 -2.00
H 3.84 0.04 1.87
H -1.08 3.07 -3.23
S 0.01 0.99 -3.36
H 3.09 -3.01 -0.06
O -0.78 0.67 2.37
H 4.02 0.51 -0.71
O -0.68 -1.69 0.49
H 0.96 -0.36 1.35
H 1.88 0.93 -1.91
C -3.40 -1.04 1.76
S -1.29 1.59 1.39
H -2.15 -0.55 -1.97
C 2.22 -2.35 -0.01
H -4.11 -0.63 2.48
C -0.43 2.53 -2.54
C -0.28 1.54 -0.20
C 3.72 -0.53 -0.78
C 3.41 -0.94 1.64
H 1.55 -2.72 0.76
C -1.16 2.25 -1.24
C 0.35 0.17 -0.60
H -3.37 1.88 0.31
H -3.14 -2.78 0.54
H -2.09 -2.24 -1.43
H 0.47 3.12 -2.36
N 0.89 2.32 0.10
H -4.82 -2.22 0.66
H 1.71 -2.43 -0.97
H -0.89 -1.60 -2.57
H 4.23 -1.66 1.62
H -2.43 -1.15 2.24
H 1.87 1.65 1.87
H 0.66 3.17 0.59
C 2.69 -0.93 0.28
H 4.62 -1.14 -0.63
C -1.50 -1.38 -1.70
C 1.48 0.03 0.47
H -3.50 1.45 2.03
C -3.88 -2.35 1.20
C 1.88 1.48 0.79
C -3.03 1.19 1.07
H 2.87 1.74 0.42
H -1.49 3.20 -0.80
H -4.06 -3.05 2.02

Structure: CCOCS(=O)(=O)[C@]12CCSC[C@@]1(C(C)=O)[C@@H](C(C)(C)C)CN2

28
C10H13FO3S
C -2.59 0.79 0.96
H 0.39 0.88 -2.86
F -3.19 0.78 2.16
H 3.09 0.50 2.87
C -1.05 -0.17 -0.58
O 0.07 -1.86 -2.26
S 0.11 -1.48 -0.88
C 1.70 -0.69 -0.61
C -1.33 0.82 -1.54
C -2.26 1.80 -1.17
H -3.61 2.56 0.33
H -1.02 1.79 -3.41
C -1.67 -0.20 0.66
C 2.42 -0.35 2.95
H -0.99 0.02 -3.50
C 2.32 -1.09 1.64
H 1.65 -1.94 1.71
O -0.08 -2.46 0.15
C -2.89 1.80 0.06
H -1.45 -0.98 1.37
H 1.43 0.01 3.25
H -2.49 2.58 -1.88
C -0.70 0.88 -2.90
H 3.31 -1.45 1.32
H 1.78 0.11 -1.34
H 2.43 -1.47 -0.84
O 1.84 -0.16 0.66
H 2.79 -1.02 3.72

Structure: CCOCS(=O)(=O)c1cc(F)ccc1C

28
C9H13NO3S2
H 0.24 3.38 4.78
H -3.34 0.64 2.29
S -1.21 -0.34 -2.00
H 0.65 1.23 -0.47
C -0.46 -1.95 -1.72
H -0.47 -2.43 -2.70
H 1.83 -2.59 -2.77
C -1.31 0.35 -0.39
H 1.73 -0.82 -2.67
O -2.55 -0.59 -2.46
H 1.00 2.18 3.70
H 3.17 -0.87 -0.62
O 0.80 -1.87 -1.14
O -0.30 0.45 -2.77
H 3.27 -2.63 -0.73
C 3.15 -1.71 -1.30
C 0.21 2.92 3.79
H 0.32 3.67 3.02
H -1.13 -2.48 -1.04
S -1.40 2.13 3.69
H 4.00 -1.62 -1.99
H -3.30 -0.36 -0.01
C 1.87 -1.74 -2.09
C -0.24 1.07 0.13
N -0.25 1.61 1.35
C -2.48 0.74 1.65
C -1.34 1.44 2.09
C -2.45 0.18 0.39

Structure: CCOCS(=O)(=O)c1ccc(SC)nc1